## Computed proton affinities (gas phase, 298.15 K, machine-learned potential, ±0.02 eV)

### N#CCC(=N)OCc1ccc(C(F)(F)F)cc1

ion formed                          atom  proton affinity (eV)
N#CCC(=[NH2+])OCc1ccc(C(F)(F)F)cc1  N     9.298
N=C(CC#[NH+])OCc1ccc(C(F)(F)F)cc1   N     8.041
N#CCC(=N)[OH+]Cc1ccc(C(F)(F)F)cc1   O     7.652

### N#CCCC(=N)OCB(O)O

ion formed              atom  proton affinity (eV)
N#CCCC(=[NH2+])OCB(O)O  N     9.610
N=C(CCC#[NH+])OCB(O)O   N     8.596
N#CCCC(=N)[OH+]CB(O)O   O     8.186

### N#CCCC(=N)OCCCO

ion formed            atom  proton affinity (eV)
N#CCCC(=[NH2+])OCCCO  N     9.929